# Computed conformers of C=CN1CCN(CC)CC1 (isolated molecules, atoms numbered as in the SMILES, hydrogens last, ±0.004 eV)

{"conformer": "1", "shape": "C1-C2-N3-C4 144°; C5-N6-C7-C8 -170°", "relative_energy_ev": 0.000}
{"conformer": "2", "shape": "C1-C2-N3-C4 -9°; C5-N6-C7-C8 -171°", "relative_energy_ev": 0.000}
{"conformer": "3", "shape": "C1-C2-N3-C4 144°; C5-N6-C7-C8 64°", "relative_energy_ev": 0.052}
{"conformer": "4", "shape": "C1-C2-N3-C4 155°; C5-N6-C7-C8 63°", "relative_energy_ev": 0.317}
{"conformer": "5", "shape": "C1-C2-N3-C4 11°; C5-N6-C7-C8 160°", "relative_energy_ev": 0.332}